## Calculated enthalpies of isomers (isolated molecules, 298.15 K, ±1.3 kJ/mol)

### C17H27NOSi

isomer,relative enthalpy (kJ/mol)
CC(C)[C@@H]1Cc2ccccc2[C@@H](C(=O)N[Si](C)(C)C)C1,0
CC(C)[C@@H]1Cc2ccccc2[C@H](C(=O)N[Si](C)(C)C)C1,7

### C13H12N4O2S

isomer,relative enthalpy (kJ/mol)
CC(=O)N/C(=N\O)c1scnc1/N=C/c1ccccc1,0
CC(=O)N/C(=N/O)c1scnc1/N=C/c1ccccc1,8
CC(=O)N/C(=N\O)c1scnc1/N=C\c1ccccc1,35
CC(=O)N/C(=N/O)c1scnc1/N=C\c1ccccc1,41